# Geometry, calculated (gas phase, Å, at the energy minimum)

51
C17H30N2OS
C -2.530 -1.607 0.985
C 2.877 4.337 -1.633
H 2.828 5.388 -1.925
H 3.933 4.066 -1.606
H -2.065 -4.001 2.300
H 2.158 3.923 -3.644
H -1.117 4.325 -0.408
S -1.142 -0.439 -1.581
H 1.416 4.859 -0.126
H 2.530 2.173 0.027
C 0.703 3.209 -2.205
H 2.640 2.497 -2.755
H 1.107 -1.497 -0.510
H 0.709 -3.856 -0.539
C -1.057 3.518 0.319
H 1.779 -3.626 0.833
H -1.115 -0.554 2.160
C 0.548 -1.270 0.400
O -2.002 0.962 1.092
H 0.976 1.351 -1.217
C -2.087 -4.093 1.208
H -3.133 -4.237 0.927
C -1.250 -5.294 0.788
H 0.819 -5.925 0.819
C 2.255 4.173 -0.239
C 2.136 3.462 -2.657
C -1.582 -2.787 0.599
H 2.972 4.433 0.539
H -3.235 -1.421 0.176
H -3.091 -1.848 1.889
C 0.735 -3.785 0.554
C -0.091 -2.571 0.977
H 0.307 -5.038 2.245
H 1.257 -0.869 1.129
H -1.714 0.772 -1.642
C 0.728 2.375 -0.926
H -0.388 3.817 1.135
C -0.654 1.217 0.607
H -0.045 -2.512 2.071
N -0.609 2.291 -0.333
C 0.213 -5.083 1.156
H -1.333 -5.430 -0.295
H 0.012 1.386 1.469
H -1.634 -6.203 1.253
H 0.193 4.159 -2.042
H 0.133 2.664 -2.957
N 1.759 2.825 0.022
H -2.051 3.348 0.723
H -1.618 -2.891 -0.490
C -1.627 -0.432 1.196
C -0.554 -0.260 0.134

Structure: CN([C@H]1CCCCN1)[C@H]1O[C@H]2C[C@@H]3CCCC[C@H]3C[C@@]21S

51
C17H30N2OS
H 1.707 3.033 1.926
H -1.892 2.018 -2.935
C 3.515 2.163 2.728
C 2.856 -0.114 0.921
H -4.113 -1.521 -3.892
H 3.045 -0.466 -0.094
H 3.536 0.219 3.640
H 0.314 -0.075 2.179
C 0.756 1.244 0.090
C -2.997 0.314 -3.679
C 0.578 -0.814 1.413
H 1.464 1.537 2.806
C 2.132 2.041 2.100
H 5.135 0.877 3.361
H 2.834 1.845 0.114
C -3.399 -1.072 -3.203
H 4.665 -0.945 1.738
H -1.697 0.001 1.022
C -2.757 0.968 -1.268
C 2.004 -1.227 1.609
H -3.662 1.578 -1.282
N -2.013 -1.304 -0.597
H 2.248 -1.321 2.668
H -1.141 0.469 -2.601
O -0.552 -1.714 1.298
H -3.795 -0.385 0.057
H 3.453 2.696 3.678
H -2.509 -1.717 -3.172
C 4.139 0.788 2.926
H 2.208 -2.180 1.123
H -3.902 0.907 -3.826
C 2.169 1.278 0.772
C -2.386 -2.691 -0.342
H -0.297 -1.521 -1.745
H 0.792 1.675 -0.909
C -1.160 -0.743 0.413
H 0.067 1.848 0.691
H 4.883 0.597 0.928
C -2.101 0.987 -2.645
H -2.485 0.242 -4.640
H -4.468 -1.831 -1.621
H -3.133 -2.788 0.456
C -3.190 -0.440 -0.860
S 0.930 -1.130 -1.345
H -2.089 1.400 -0.524
H -1.502 -3.249 -0.054
H 4.157 2.757 2.070
C 0.267 -0.190 0.067
N -4.047 -0.958 -1.899
C 4.219 0.043 1.598
H -2.787 -3.128 -1.254

Structure: CN([C@H]1CCCCN1)[C@H]1O[C@H]2C[C@@H]3CCCC[C@@H]3C[C@@]21S

51
C17H30N2OS
H -3.374 0.160 -4.005
H -0.967 -0.467 -4.469
C 3.683 2.512 1.375
H -3.894 0.270 0.505
S -0.609 -0.336 3.566
H 3.235 0.078 2.328
H -4.303 -0.362 -1.748
C 0.429 -1.119 1.052
H -2.444 -1.253 1.699
H 4.236 1.939 -0.637
H 4.052 2.238 2.366
H 5.087 1.056 0.612
C -1.585 -1.039 -3.776
H 2.377 -2.054 1.170
H 2.326 0.580 -0.512
C -0.733 -1.580 -2.641
H -2.270 0.723 -2.759
H -2.497 1.299 0.837
H 0.579 -0.744 0.034
C -2.943 0.639 0.094
O -0.659 -2.081 0.976
N -2.006 -0.440 -0.210
C -2.705 -0.173 -3.210
H -2.016 -1.879 -4.325
H 1.838 3.448 2.032
C 1.525 1.310 1.947
C 4.114 1.464 0.338
H -3.946 -1.827 -2.641
C 3.088 0.325 0.229
H -3.152 1.228 -0.794
C 2.430 0.079 1.589
C -3.492 -0.957 -2.164
H -0.217 -0.740 -2.155
C 2.165 2.607 1.417
H -0.999 -2.743 -0.986
H -3.182 -2.181 -0.430
H -0.509 2.054 1.972
H -0.913 -1.639 3.539
H 1.799 2.805 0.405
H 1.652 -1.627 2.730
C 1.759 -1.321 1.690
C -2.587 -1.511 -1.067
H -0.015 1.425 0.397
H 0.026 -2.263 -3.024
C 0.048 1.257 1.475
C -1.588 -0.967 1.072
H 1.506 1.368 3.037
N -1.571 -2.325 -1.706
H 4.125 3.480 1.138
H 3.574 -0.584 -0.129
C -0.475 -0.130 1.765

Structure: CN([C@H]1CCCCN1)[C@H]1O[C@@H]2C[C@H]3CCCC[C@H]3C[C@]21S

17
C6H6O4S
O -0.787 1.038 -2.046
C 2.147 0.479 -0.054
C -0.608 -1.526 -1.677
H 1.688 1.156 2.768
H 0.468 -1.440 -1.797
C -0.446 0.306 0.407
O -0.346 0.841 2.570
H -0.886 -2.286 -0.952
H 3.054 0.876 0.430
C 0.909 0.894 2.073
H -2.212 0.418 1.748
O 2.196 -0.016 -1.157
C 0.929 0.577 0.750
O -2.623 -0.117 -0.838
S -1.229 0.029 -1.137
C -1.160 0.485 1.543
H -1.093 -1.714 -2.633

Structure: CS(=O)(=O)c1cocc1C=O

36
C14H19ClS2
H -2.886 0.681 1.294
C -0.282 1.159 0.532
C 0.187 -0.879 -0.896
C 0.981 -3.288 -0.261
C -0.163 -2.337 -0.559
H -3.599 0.676 -0.323
C -2.041 2.880 -0.163
H -0.525 2.899 1.763
C -1.565 1.432 -0.240
S 1.426 -0.804 -2.237
H -1.380 1.231 -1.297
H -0.717 -0.499 -1.359
H -2.874 3.022 -0.850
H -1.251 3.579 -0.436
H 0.021 0.853 -3.305
H 1.478 2.506 3.119
C 1.749 -2.981 1.005
H 2.437 -3.795 1.226
H -0.707 -2.743 -1.412
C 1.661 -0.190 1.070
H 1.074 -2.862 1.853
C 1.997 0.698 2.092
Cl 0.272 -4.939 -0.086
C 0.083 2.031 1.560
H -2.397 3.136 0.835
C 1.215 1.815 2.330
H -0.843 -2.340 0.297
C -2.681 0.500 0.239
C 1.021 0.831 -2.874
H 1.748 1.054 -3.651
S 2.800 -1.523 0.840
C 0.528 0.031 0.264
H 1.664 -3.355 -1.105
H 1.107 1.579 -2.086
H 2.872 0.493 2.693
H -2.412 -0.550 0.130

Structure: CS[C@H]1C[C@H](Cl)CSc2cccc(C(C)C)c21

35
C12H20F2O
H 2.320 -0.993 0.690
C 0.585 -2.576 1.705
C -0.438 -0.289 1.708
C 0.205 -1.389 0.858
H 3.363 0.804 -1.294
H 1.094 -3.360 1.144
C -0.036 0.816 -1.152
C 1.331 0.453 -0.538
H 2.298 -0.086 -2.385
F 1.407 -2.203 2.727
H -2.049 1.116 1.685
H -1.855 1.851 -0.642
H -0.468 2.278 0.352
H 2.227 2.227 -3.258
C -0.982 1.441 -0.131
C -3.243 -1.086 1.213
O -2.446 -0.349 0.310
F -0.517 -3.135 2.284
H -0.907 -0.742 2.581
C 2.337 0.727 -1.654
H 2.045 2.855 -1.626
H -0.269 2.719 -2.231
H 1.530 1.179 0.259
H 0.316 0.400 2.091
H -3.693 -0.427 1.961
H -4.032 -1.552 0.629
H 1.591 -1.664 -0.759
H 0.004 1.334 -3.269
C -1.508 0.507 0.948
H -2.673 -1.865 1.725
C 0.288 1.786 -2.318
C 1.806 2.013 -2.278
H -0.557 -1.757 0.167
H -0.506 -0.085 -1.554
C 1.433 -0.947 0.052

Structure: CO[C@H]1C[C@H](C(F)F)C[C@H]2CCC[C@@H]2C1